**Calculated bond dissociation enthalpies (gas phase, 298.15 K, some bonds left out, machine-learned potential, ±0.5 kcal/mol)**

OOC1CCCC(C(F)(F)F)C1:

{"bond": "O-O", "radicals_formed": "hydroxyl radical, [OH] + [O]C1CCCC(C(F)(F)F)C1", "bond_dissociation_enthalpy_kcal_per_mol": 45.3}
{"bond": "C-O", "radicals_formed": "[O]O + FC(F)(F)C1C[CH]CCC1", "bond_dissociation_enthalpy_kcal_per_mol": 71.8}
{"bond": "O-H", "radicals_formed": "[O]OC1CCCC(C(F)(F)F)C1 + hydrogen atom, [H]", "bond_dissociation_enthalpy_kcal_per_mol": 85.5}
{"bond": "C-H", "radicals_formed": "OOC1C[CH]CC(C(F)(F)F)C1 + hydrogen atom, [H]", "bond_dissociation_enthalpy_kcal_per_mol": 99.7}
{"bond": "C-H", "radicals_formed": "OOC1[CH]CCC(C(F)(F)F)C1 + hydrogen atom, [H]", "bond_dissociation_enthalpy_kcal_per_mol": 99.9}
{"bond": "C-H", "radicals_formed": "OOC1CCC[C](C(F)(F)F)C1 + hydrogen atom, [H]", "bond_dissociation_enthalpy_kcal_per_mol": 100.0}
{"bond": "C-H", "radicals_formed": "OOC1CC[CH]C(C(F)(F)F)C1 + hydrogen atom, [H]", "bond_dissociation_enthalpy_kcal_per_mol": 100.1}
{"bond": "C-C", "radicals_formed": "OOC1C[CH]CCC1 + F[C](F)F", "bond_dissociation_enthalpy_kcal_per_mol": 100.8}
{"bond": "C-H", "radicals_formed": "OOC1[CH]C(C(F)(F)F)CCC1 + hydrogen atom, [H]", "bond_dissociation_enthalpy_kcal_per_mol": 101.0}
{"bond": "C-F", "radicals_formed": "OOC1CCCC([C](F)F)C1 + fluorine atom, [F]", "bond_dissociation_enthalpy_kcal_per_mol": 128.1}

CC(=O)Nc1n[nH]c(C=O)c1NC(C)=O:

{"bond": "C-N", "radicals_formed": "acetyl radical, C[C]=O + CC(=O)Nc1c([NH])n[nH]c1C=O", "bond_dissociation_enthalpy_kcal_per_mol": 82.0}
{"bond": "C-N", "radicals_formed": "CC(=O)Nc1n[nH]c(C=O)c1[NH] + acetyl radical, C[C]=O", "bond_dissociation_enthalpy_kcal_per_mol": 84.5}
{"bond": "C-C", "radicals_formed": "CC(=O)Nc1n[nH]c(C=O)c1N[C]=O + methyl radical, [CH3]", "bond_dissociation_enthalpy_kcal_per_mol": 90.3}
{"bond": "C-C", "radicals_formed": "methyl radical, [CH3] + CC(=O)Nc1c(N[C]=O)n[nH]c1C=O", "bond_dissociation_enthalpy_kcal_per_mol": 91.6}
{"bond": "N-H", "radicals_formed": "CC(=O)NC1=N[N]C(C=O)=C1NC(C)=O + hydrogen atom, [H]", "bond_dissociation_enthalpy_kcal_per_mol": 92.1}
{"bond": "C-H", "radicals_formed": "CC(=O)Nc1n[nH]c([C]=O)c1NC(C)=O + hydrogen atom, [H]", "bond_dissociation_enthalpy_kcal_per_mol": 94.5}
{"bond": "N-H", "radicals_formed": "CC(=O)[N]c1c(NC(C)=O)n[nH]c1C=O + hydrogen atom, [H]", "bond_dissociation_enthalpy_kcal_per_mol": 96.5}
{"bond": "N-H", "radicals_formed": "CC(=O)[N]c1n[nH]c(C=O)c1NC(C)=O + hydrogen atom, [H]", "bond_dissociation_enthalpy_kcal_per_mol": 97.5}
{"bond": "C-H", "radicals_formed": "[CH2]C(=O)Nc1c(NC(C)=O)n[nH]c1C=O + hydrogen atom, [H]", "bond_dissociation_enthalpy_kcal_per_mol": 97.9}
{"bond": "C-H", "radicals_formed": "[CH2]C(=O)Nc1n[nH]c(C=O)c1NC(C)=O + hydrogen atom, [H]", "bond_dissociation_enthalpy_kcal_per_mol": 103.0}
{"bond": "C-C", "radicals_formed": "CC(=O)Nc1[c][nH]nc1NC(C)=O + formyl radical, [CH]=O", "bond_dissociation_enthalpy_kcal_per_mol": 106.6}
{"bond": "C-N", "radicals_formed": "CC(=O)Nc1[c]c(C=O)[nH]n1 + CC([NH])=O", "bond_dissociation_enthalpy_kcal_per_mol": 120.0}
{"bond": "C-N", "radicals_formed": "CC([NH])=O + CC(=O)Nc1[c]n[nH]c1C=O", "bond_dissociation_enthalpy_kcal_per_mol": 120.3}

C=Cc1ccc2ccc(C(C)C)cc2n1:

{"bond": "C-C", "radicals_formed": "C=Cc1ccc2ccc([CH]C)cc2n1 + methyl radical, [CH3]", "bond_dissociation_enthalpy_kcal_per_mol": 76.2}
{"bond": "C-H", "radicals_formed": "C=Cc1ccc2ccc([C](C)C)cc2n1 + hydrogen atom, [H]", "bond_dissociation_enthalpy_kcal_per_mol": 86.1}
{"bond": "C-C", "radicals_formed": "C=Cc1ccc2cc[c]cc2n1 + isopropyl radical, C[CH]C", "bond_dissociation_enthalpy_kcal_per_mol": 101.3}
{"bond": "C-H", "radicals_formed": "[CH2]C(C)c1ccc2ccc(C=C)nc2c1 + hydrogen atom, [H]", "bond_dissociation_enthalpy_kcal_per_mol": 101.6}
{"bond": "C-H", "radicals_formed": "C=[C]c1ccc2ccc(C(C)C)cc2n1 + hydrogen atom, [H]", "bond_dissociation_enthalpy_kcal_per_mol": 105.3}
{"bond": "C-H", "radicals_formed": "[CH]=Cc1ccc2ccc(C(C)C)cc2n1 + hydrogen atom, [H]", "bond_dissociation_enthalpy_kcal_per_mol": 110.6}
{"bond": "C-C", "radicals_formed": "vinyl radical, [CH]=C + CC(C)c1ccc2cc[c]nc2c1", "bond_dissociation_enthalpy_kcal_per_mol": 111.2}
{"bond": "C-H", "radicals_formed": "C=Cc1[c]cc2ccc(C(C)C)cc2n1 + hydrogen atom, [H]", "bond_dissociation_enthalpy_kcal_per_mol": 112.1}
{"bond": "C-H", "radicals_formed": "C=Cc1ccc2c[c]c(C(C)C)cc2n1 + hydrogen atom, [H]", "bond_dissociation_enthalpy_kcal_per_mol": 112.2}
{"bond": "C-H", "radicals_formed": "C=Cc1c[c]c2ccc(C(C)C)cc2n1 + hydrogen atom, [H]", "bond_dissociation_enthalpy_kcal_per_mol": 112.3}
{"bond": "C-H", "radicals_formed": "C=Cc1ccc2[c]cc(C(C)C)cc2n1 + hydrogen atom, [H]", "bond_dissociation_enthalpy_kcal_per_mol": 112.6}
{"bond": "C-H", "radicals_formed": "C=Cc1ccc2ccc(C(C)C)[c]c2n1 + hydrogen atom, [H]", "bond_dissociation_enthalpy_kcal_per_mol": 114.7}

CC(=O)OC[SiH2]C(C)=O:

{"bond": "C-Si", "radicals_formed": "CC(=O)OC[SiH2] + acetyl radical, C[C]=O", "bond_dissociation_enthalpy_kcal_per_mol": 74.7}
{"bond": "C-C", "radicals_formed": "CC(=O)OC[SiH2][C]=O + methyl radical, [CH3]", "bond_dissociation_enthalpy_kcal_per_mol": 76.9}
{"bond": "C-Si", "radicals_formed": "[CH2]OC(C)=O + CC(=O)[SiH2]", "bond_dissociation_enthalpy_kcal_per_mol": 83.0}
{"bond": "C-O", "radicals_formed": "CC([O])=O + [CH2][SiH2]C(C)=O", "bond_dissociation_enthalpy_kcal_per_mol": 84.3}
{"bond": "Si-H", "radicals_formed": "CC(=O)OC[SiH]C(C)=O + hydrogen atom, [H]", "bond_dissociation_enthalpy_kcal_per_mol": 90.5}
{"bond": "C-O", "radicals_formed": "acetyl radical, C[C]=O + CC(=O)[SiH2]C[O]", "bond_dissociation_enthalpy_kcal_per_mol": 95.0}
{"bond": "C-H", "radicals_formed": "[CH2]C(=O)[SiH2]COC(C)=O + hydrogen atom, [H]", "bond_dissociation_enthalpy_kcal_per_mol": 95.6}
{"bond": "C-H", "radicals_formed": "CC(=O)O[CH][SiH2]C(C)=O + hydrogen atom, [H]", "bond_dissociation_enthalpy_kcal_per_mol": 95.8}
{"bond": "C-C", "radicals_formed": "methyl radical, [CH3] + CC(=O)[SiH2]CO[C]=O", "bond_dissociation_enthalpy_kcal_per_mol": 96.2}
{"bond": "C-H", "radicals_formed": "[CH2]C(=O)OC[SiH2]C(C)=O + hydrogen atom, [H]", "bond_dissociation_enthalpy_kcal_per_mol": 98.6}

CC(=O)NCC=Cc1cccc(F)c1:

{"bond": "C-H", "radicals_formed": "CC(=O)N[CH]C=Cc1cccc(F)c1 + hydrogen atom, [H]", "bond_dissociation_enthalpy_kcal_per_mol": 75.5}
{"bond": "C-N", "radicals_formed": "CC([NH])=O + [CH2]C=Cc1cccc(F)c1", "bond_dissociation_enthalpy_kcal_per_mol": 76.1}
{"bond": "C-C", "radicals_formed": "methyl radical, [CH3] + O=[C]NCC=Cc1cccc(F)c1", "bond_dissociation_enthalpy_kcal_per_mol": 88.2}
{"bond": "C-C", "radicals_formed": "[CH2]NC(C)=O + [CH]=Cc1cccc(F)c1", "bond_dissociation_enthalpy_kcal_per_mol": 94.5}
{"bond": "C-N", "radicals_formed": "acetyl radical, C[C]=O + [NH]CC=Cc1cccc(F)c1", "bond_dissociation_enthalpy_kcal_per_mol": 96.3}
{"bond": "C-H", "radicals_formed": "[CH2]C(=O)NCC=Cc1cccc(F)c1 + hydrogen atom, [H]", "bond_dissociation_enthalpy_kcal_per_mol": 98.4}
{"bond": "C-H", "radicals_formed": "CC(=O)NCC=[C]c1cccc(F)c1 + hydrogen atom, [H]", "bond_dissociation_enthalpy_kcal_per_mol": 104.1}
{"bond": "N-H", "radicals_formed": "CC(=O)[N]CC=Cc1cccc(F)c1 + hydrogen atom, [H]", "bond_dissociation_enthalpy_kcal_per_mol": 108.0}
{"bond": "C-H", "radicals_formed": "CC(=O)NC[C]=Cc1cccc(F)c1 + hydrogen atom, [H]", "bond_dissociation_enthalpy_kcal_per_mol": 109.6}
{"bond": "C-H", "radicals_formed": "CC(=O)NCC=Cc1c[c]cc(F)c1 + hydrogen atom, [H]", "bond_dissociation_enthalpy_kcal_per_mol": 113.0}
{"bond": "C-H", "radicals_formed": "CC(=O)NCC=Cc1[c]ccc(F)c1 + hydrogen atom, [H]", "bond_dissociation_enthalpy_kcal_per_mol": 113.3}
{"bond": "C-H", "radicals_formed": "CC(=O)NCC=Cc1[c]c(F)ccc1 + hydrogen atom, [H]", "bond_dissociation_enthalpy_kcal_per_mol": 115.4}
{"bond": "C-H", "radicals_formed": "CC(=O)NCC=Cc1cc[c]c(F)c1 + hydrogen atom, [H]", "bond_dissociation_enthalpy_kcal_per_mol": 115.6}
{"bond": "C-C", "radicals_formed": "[CH]=CCNC(C)=O + Fc1c[c]ccc1", "bond_dissociation_enthalpy_kcal_per_mol": 116.8}
{"bond": "C-F", "radicals_formed": "CC(=O)NCC=Cc1c[c]ccc1 + fluorine atom, [F]", "bond_dissociation_enthalpy_kcal_per_mol": 126.5}

COC(C)(C#N)OC:

{"bond": "C-O", "radicals_formed": "methoxy radical, C[O] + CO[C](C)C#N", "bond_dissociation_enthalpy_kcal_per_mol": 76.6}
{"bond": "C-C", "radicals_formed": "CO[C](C#N)OC + methyl radical, [CH3]", "bond_dissociation_enthalpy_kcal_per_mol": 82.2}
{"bond": "C-O", "radicals_formed": "methyl radical, [CH3] + COC(C)([O])C#N", "bond_dissociation_enthalpy_kcal_per_mol": 86.4}
{"bond": "C-H", "radicals_formed": "[CH2]OC(C)(C#N)OC + hydrogen atom, [H]", "bond_dissociation_enthalpy_kcal_per_mol": 97.3}
{"bond": "C-H", "radicals_formed": "[CH2]C(C#N)(OC)OC + hydrogen atom, [H]", "bond_dissociation_enthalpy_kcal_per_mol": 103.9}
{"bond": "C-C", "radicals_formed": "CO[C](C)OC + [C]#N", "bond_dissociation_enthalpy_kcal_per_mol": 112.3}

NCCC(F)C1CCC1:

{"bond": "C-C", "radicals_formed": "[CH2]N + [CH2]C(F)C1CCC1", "bond_dissociation_enthalpy_kcal_per_mol": 83.6}
{"bond": "C-N", "radicals_formed": "amino radical, [NH2] + [CH2]CC(F)C1CCC1", "bond_dissociation_enthalpy_kcal_per_mol": 85.7}
{"bond": "C-C", "radicals_formed": "[CH2]CN + F[CH]C1CCC1", "bond_dissociation_enthalpy_kcal_per_mol": 91.0}
{"bond": "C-H", "radicals_formed": "N[CH]CC(F)C1CCC1 + hydrogen atom, [H]", "bond_dissociation_enthalpy_kcal_per_mol": 91.1}
{"bond": "C-C", "radicals_formed": "NCC[CH]F + [CH]1CCC1", "bond_dissociation_enthalpy_kcal_per_mol": 92.8}
{"bond": "C-H", "radicals_formed": "NCC[C](F)C1CCC1 + hydrogen atom, [H]", "bond_dissociation_enthalpy_kcal_per_mol": 97.6}
{"bond": "C-H", "radicals_formed": "NCCC(F)[C]1CCC1 + hydrogen atom, [H]", "bond_dissociation_enthalpy_kcal_per_mol": 99.3}
{"bond": "N-H", "radicals_formed": "[NH]CCC(F)C1CCC1 + hydrogen atom, [H]", "bond_dissociation_enthalpy_kcal_per_mol": 99.9}
{"bond": "C-H", "radicals_formed": "NC[CH]C(F)C1CCC1 + hydrogen atom, [H]", "bond_dissociation_enthalpy_kcal_per_mol": 100.0}
{"bond": "C-H", "radicals_formed": "NCCC(F)C1C[CH]C1 + hydrogen atom, [H]", "bond_dissociation_enthalpy_kcal_per_mol": 100.2}
{"bond": "C-H", "radicals_formed": "NCCC(F)C1[CH]CC1 + hydrogen atom, [H]", "bond_dissociation_enthalpy_kcal_per_mol": 100.3}
{"bond": "C-F", "radicals_formed": "NCC[CH]C1CCC1 + fluorine atom, [F]", "bond_dissociation_enthalpy_kcal_per_mol": 115.1}

COC(=O)C(=N)CS(C)=O:

{"bond": "C-S", "radicals_formed": "[CH2]C(=N)C(=O)OC + C[S]=O", "bond_dissociation_enthalpy_kcal_per_mol": 43.7}
{"bond": "C-S", "radicals_formed": "COC(=O)C(=N)C[S]=O + methyl radical, [CH3]", "bond_dissociation_enthalpy_kcal_per_mol": 56.3}
{"bond": "C-C", "radicals_formed": "CO[C]=O + CS(=O)C[C]=N", "bond_dissociation_enthalpy_kcal_per_mol": 89.6}
{"bond": "C-H", "radicals_formed": "COC(=O)C(=N)[CH]S(C)=O + hydrogen atom, [H]", "bond_dissociation_enthalpy_kcal_per_mol": 91.3}
{"bond": "C-C", "radicals_formed": "COC(=O)[C]=N + [CH2]S(C)=O", "bond_dissociation_enthalpy_kcal_per_mol": 91.6}
{"bond": "N-H", "radicals_formed": "COC(=O)C(=[N])CS(C)=O + hydrogen atom, [H]", "bond_dissociation_enthalpy_kcal_per_mol": 93.7}
{"bond": "C-H", "radicals_formed": "[CH2]OC(=O)C(=N)CS(C)=O + hydrogen atom, [H]", "bond_dissociation_enthalpy_kcal_per_mol": 100.1}
{"bond": "C-O", "radicals_formed": "methoxy radical, C[O] + CS(=O)CC(=N)[C]=O", "bond_dissociation_enthalpy_kcal_per_mol": 102.2}
{"bond": "C-H", "radicals_formed": "[CH2]S(=O)CC(=N)C(=O)OC + hydrogen atom, [H]", "bond_dissociation_enthalpy_kcal_per_mol": 102.8}